**Calculated isomers of C12H18N6O2 (isolated molecules, 298.15 K, ±1.3 kJ/mol)**

isomer	relative enthalpy (kJ/mol)
Cc1[nH]nnc1C(=O)N(CN[C@H]1CC[C@@H]1C=O)[C@@H]1CN1	5
Cc1[nH]nnc1C(=O)N(CN[C@H]1CC[C@H]1C=O)[C@@H]1CN1	5
Cc1[nH]nnc1C(=O)N(CN[C@H]1CC[C@H]1C=O)[C@H]1CN1	3
Cc1[nH]nnc1C(=O)N(CN[C@H]1CC[C@@H]1C=O)[C@H]1CN1	0